Bond dissociation enthalpies of C=Cc1ccc(C(=O)O)o1 (computed, isolated molecules, 298.15 K, machine-learned potential, ±0.5 kcal/mol):

| bond | radicals formed | bond dissociation enthalpy (kcal/mol) |
| --- | --- | --- |
| C-C | vinyl radical, [CH]=C + O=C(O)c1cc[c]o1 | 126.5 |
| C-C | C=Cc1cc[c]o1 + O=[C]O | 113.1 |
| C-O | C=Cc1ccc([C]=O)o1 + hydroxyl radical, [OH] | 108.5 |
| C-H | [CH]=Cc1ccc(C(=O)O)o1 + hydrogen atom, [H] | 113.0 |
| C-H | C=[C]c1ccc(C(=O)O)o1 + hydrogen atom, [H] | 103.7 |
| C-H | C=Cc1[c]cc(C(=O)O)o1 + hydrogen atom, [H] | 120.3 |
| C-H | C=Cc1c[c]c(C(=O)O)o1 + hydrogen atom, [H] | 120.8 |
| O-H | C=Cc1ccc(C([O])=O)o1 + hydrogen atom, [H] | 110.3 |